**Conformers (computed, isolated molecules, atoms numbered as in the SMILES, hydrogens last, from a machine-learned potential, ±0.1 kcal/mol)**

CN(C)[C@H]1CC[C@H]2C[C@H]3CN(C=O)CC[C@@H]3CCC[C@H]2C1:

| conformer | shape | energy above the lowest (kcal/mol) |
| --- | --- | --- |
| 1 | C1-N2-C4-C5 177°; C10-N11-C12-O13 3°; N2 on C4 axial; C8 on C7 equatorial; C19 on C20 axial | 0.00 |
| 2 | C1-N2-C4-C5 176°; C10-N11-C12-O13 -176°; N2 on C4 axial; C8 on C7 equatorial; C19 on C20 axial | 0.04 |
| 3 | C1-N2-C4-C5 163°; C10-N11-C12-O13 1°; N2 on C4 equatorial; C8 on C7 axial; C19 on C20 equatorial | 2.87 |
| 4 | C1-N2-C4-C5 -56°; C10-N11-C12-O13 -175°; N2 on C4 equatorial; C8 on C7 axial; C19 on C20 equatorial | 4.10 |
| 5 | C1-N2-C4-C5 163°; C10-N11-C12-O13 -175°; N2 on C4 equatorial; C8 on C7 axial; C19 on C20 equatorial | 4.10 |

CN(C)[C@H]1CC[C@H]2C[C@H]3CN(C=O)CC[C@@H]3CCC[C@@H]2C1:

| conformer | shape | energy above the lowest (kcal/mol) |
| --- | --- | --- |
| 1 | C1-N2-C4-C5 -178°; C10-N11-C12-O13 -174°; N2 on C4 axial; C8 on C7 equatorial; C19 on C20 equatorial | 0.00 |
| 2 | C1-N2-C4-C5 58°; C10-N11-C12-O13 -175° | 0.52 |
| 3 | C1-N2-C4-C5 62°; C10-N11-C12-O13 -2°; N2 on C4 axial; C8 on C7 equatorial; C19 on C20 equatorial | 0.61 |
| 4 | C1-N2-C4-C5 60°; C10-N11-C12-O13 -175° | 1.01 |
| 5 | C1-N2-C4-C5 157°; C10-N11-C12-O13 176° | 1.01 |

NCNCC(F)(F)F:

| conformer | shape | energy above the lowest (kcal/mol) |
| --- | --- | --- |
| 1 | H9-N1-C2-N3 -70°; N1-C2-N3-C4 -67°; C2-N3-C4-C5 -79°; N3-C4-C5-F6 -56° | 0.00 |
| 2 | H9-N1-C2-N3 47°; N1-C2-N3-C4 -165°; C2-N3-C4-C5 -69°; N3-C4-C5-F6 67° | 0.04 |
| 3 | H9-N1-C2-N3 67°; N1-C2-N3-C4 70°; C2-N3-C4-C5 -169°; N3-C4-C5-F6 64° | 0.34 |
| 4 | H9-N1-C2-N3 -76°; N1-C2-N3-C4 64°; C2-N3-C4-C5 64°; N3-C4-C5-F6 -70° | 0.42 |
| 5 | H9-N1-C2-N3 -63°; N1-C2-N3-C4 -85°; C2-N3-C4-C5 71°; N3-C4-C5-F6 -71° | 0.67 |

C=CO[C@H](/C=C/C(C)=O)CC(=O)O:

| conformer | shape | energy above the lowest (kcal/mol) |
| --- | --- | --- |
| 1 | C1-C2-O3-C4 2°; C2-O3-C4-C5 -77°; O3-C4-C5-C6 140°; C5-C6-C7-C8 2°; O3-C4-C10-C11 -67° | 0.00 |
| 2 | C1-C2-O3-C4 1°; C2-O3-C4-C5 -159°; O3-C4-C5-C6 -2°; C5-C6-C7-C8 -179°; O3-C4-C10-C11 -166° | 0.24 |
| 3 | C1-C2-O3-C4 6°; C2-O3-C4-C5 -81°; O3-C4-C5-C6 -7°; C5-C6-C7-C8 -1°; O3-C4-C10-C11 -60° | 0.69 |
| 4 | C1-C2-O3-C4 163°; C2-O3-C4-C5 -84°; O3-C4-C5-C6 -4°; C5-C6-C7-C8 -1°; O3-C4-C10-C11 -69° | 0.78 |
| 5 | C1-C2-O3-C4 1°; C2-O3-C4-C5 -160°; O3-C4-C5-C6 133°; C5-C6-C7-C8 -2°; O3-C4-C10-C11 -177° | 0.85 |